Computed electron affinities of radicals (gas phase, 298.15 K, ±2 kJ/mol):

| radical | anion | electron affinity (kJ/mol) |
| --- | --- | --- |
| CCC=C[O] | CCC=C[O-] | 165 |
| CS(=O)(=O)N1CCC(C[O])CC1 | CS(=O)(=O)N1CCC(C[O-])CC1 | 219 |
| [CH2]S(=O)(=O)N1CCC(CO)CC1 | [CH2-]S(=O)(=O)N1CCC(CO)CC1 | 221 |
| C[N]c1c(C=O)ccc(C(F)F)c1F | C[N-]c1c(C=O)ccc(C(F)F)c1F | 248 |